## Bond lengths and angles (calculated, isolated molecules, atoms numbered as in the SMILES, hydrogens last)

### B(CC1CC1)[C@@H]1CO1

bond: length (Å)
- B1-C2: 1.558
- C2-C3: 1.510
- C3-C4: 1.503
- C4-C5: 1.507
- B1-C6: 1.546
- C6-C7: 1.489
- C7-O8: 1.404
- C5-C3: 1.500
- O8-C6: 1.451

angle: value (degrees)
- C2-B1-C6: 121.4
- B1-C2-C3: 115.4
- C2-C3-C4: 118.9
- C2-C3-C5: 120.0
- C4-C3-C5: 60.3
- C3-C4-C5: 59.8
- C4-C5-C3: 60.0
- B1-C6-C7: 115.4
- B1-C6-O8: 118.1
- C7-C6-O8: 57.0
- C6-C7-O8: 60.1
- C7-O8-C6: 62.8

### B(CCc1ccccc1)c1cccs1

bond: length (Å)
- B1-C2: 1.570
- C2-C3: 1.550
- C3-C4: 1.504
- C4:C5: 1.394
- C5:C6: 1.391
- C6:C7: 1.391
- C7:C8: 1.391
- C8:C9: 1.390
- B1-C10: 1.523
- C10:C11: 1.387
- C11:C12: 1.409
- C12:C13: 1.375
- C13:S14: 1.698
- C9:C4: 1.395
- S14:C10: 1.725

angle: value (degrees)
- C2-B1-C10: 124.5
- B1-C2-C3: 110.4
- C2-C3-C4: 111.2
- C3-C4-C5: 121.0
- C3-C4-C9: 120.4
- C5-C4-C9: 118.5
- C4-C5-C6: 120.9
- C5-C6-C7: 120.1
- C6-C7-C8: 119.6
- C7-C8-C9: 120.1
- C8-C9-C4: 120.9
- B1-C10-C11: 127.4
- B1-C10-S14: 123.2
- C11-C10-S14: 109.4